# Electron affinities of radicals (computed, isolated molecules, 298.15 K, ±0.5 kcal/mol)

radical	anion	electron affinity (kcal/mol)
[NH]CC1CCN(F)C1	[NH-]CC1CCN(F)C1	27.2